Binding of pairs of molecules (computed, gas phase, best geometry found, against the relaxed molecules far apart, ±0.004 eV):

pair: binding energy (eV) | closest contact
- C#CCN=C=N with C#C (acetylene): 0.094 | C···H 2.76 Å
- FN1C=CCC1 with COC (dimethyl ether): 0.186 | H···H 2.61 Å
- c1ccccc1 (benzene) with CS(C)(=O)=O (dimethyl sulfone): 0.204 | H···H 2.66 Å
- CC(C=O)C=O with c1ccsc1 (thiophene): 0.213 | H···C 2.72 Å
- C=C(C)N with c1cnc[nH]1: 0.286 | H···N 2.16 Å
- NCCC(=O)O with CO (methanol): 0.386 | H···O 1.75 Å